## Heats of reaction (computed, isolated molecules, 298.15 K, from a machine-learned potential, ±0.05 eV)

reaction: reaction enthalpy (eV) | ΔG (eV)
- NC(=O)c1nc(Cc2cccc3nc(F)cnc23)cs1 + nitric acid, O[N+](=O)[O-] = NC(=O)c1nc(Cc2c([N+](=O)[O-])ccc3nc(F)cnc23)cs1 + water, O: -1.198 | -1.098
- NC(=O)c1nc(Cc2cccc3nc(F)cnc23)cs1 + chlorine, ClCl = NC(=O)c1nc(Cc2c(Cl)ccc3nc(F)cnc23)cs1 + hydrogen chloride, Cl: -1.232 | -1.198